**Tautomeric equilibria, computed (isolated molecules, 298.15 K, ±1.8 kJ/mol)**

{"tautomer_a": "O=[N+]([O-])c1cc(=S)cc[nH]1", "tautomer_b": "O=[N+]([O-])c1cc(S)ccn1", "delta_h_a_to_b_kj_per_mol": -30, "delta_g_a_to_b_kj_per_mol": -32}
{"tautomer_a": "O=[N+]([O-])C1=NC=CC(=S)C1", "tautomer_b": "O=[N+]([O-])c1cc(S)ccn1", "delta_h_a_to_b_kj_per_mol": -108, "delta_g_a_to_b_kj_per_mol": -106}
{"tautomer_a": "O=C1C=CN=C(CO)C1", "tautomer_b": "OCc1cc(O)ccn1", "delta_h_a_to_b_kj_per_mol": -72, "delta_g_a_to_b_kj_per_mol": -69}
{"tautomer_a": "O=c1cc[nH]c(CO)c1", "tautomer_b": "OCc1cc(O)ccn1", "delta_h_a_to_b_kj_per_mol": -18, "delta_g_a_to_b_kj_per_mol": -17}